Geometry and vibrations, computed (gas phase, Å, at the energy minimum):

C/C(=C\CN)CC#N, C6H10N2

18
C6H10N2
H 0.2041 -0.8726 -3.0997
H -1.0388 1.5073 2.0968
H 0.4069 2.2130 1.4139
C -1.2933 2.3858 0.2312
H 1.6769 0.1092 1.9162
C 0.7952 -0.4802 1.6574
C -0.0493 -1.5056 -1.1714
N 0.7364 -1.3748 -2.4007
H -0.9585 -2.0528 -1.4240
H 1.1304 -1.4446 1.2903
C -0.4760 1.6189 1.1671
H 0.5081 -2.1361 -0.4828
C -0.0512 0.2563 0.6620
H 0.2405 -0.6453 2.5829
H 1.5605 -0.8161 -2.2189
C -0.4199 -0.1961 -0.5404
N -1.9381 2.9836 -0.5190
H -1.0340 0.4499 -1.1607

Frequencies (harmonic, cm-1): 47, 75, 114, 140, 166, 242, 308, 336, 357, 401, 447, 499, 601, 781, 850, 893, 910, 945, 968, 1018, 1068, 1094, 1103, 1158, 1237, 1247, 1333, 1360, 1390, 1412, 1434, 1471, 1490, 1495, 1509, 1666, 1731, 2302, 3032, 3039, 3057, 3074, 3085, 3111, 3142, 3158, 3496, 3580
Zero-point energy: 96.3 kcal/mol
Entropy at 298.15 K (vibrations below 60 cm^-1 counted as 60): 401.1 J/(mol K)
Rotational constants (GHz): 2.725, 1.253, 0.908

C/C(=C/CN)CC(=O)O, C6H11NO2

20
C6H11NO2
H 0.6041 -0.7234 2.1866
C 0.8136 -1.9004 0.4458
H -2.2415 1.6704 -1.0015
C 0.2056 -0.7075 1.1744
H 0.0703 2.1821 -0.7446
H 2.1734 1.2204 1.7701
H -2.1977 0.5352 0.3353
C 1.9906 1.0355 0.7104
H -0.4912 -1.5853 -0.9332
O 1.7585 -2.5107 0.8713
C 0.5783 0.5849 0.4944
C -1.6825 0.8339 -0.5780
H -0.8756 -0.8339 1.2171
H 2.2070 1.9444 0.1536
H -1.2669 -0.0747 -2.3668
O 0.2361 -2.2183 -0.7139
H -2.6212 -0.6400 -1.6711
C -0.2770 1.2691 -0.2754
N -1.6739 -0.3386 -1.4766
H 2.6901 0.2569 0.4021

Frequencies (harmonic, cm-1): 73, 112, 133, 162, 197, 223, 266, 346, 366, 416, 468, 494, 600, 611, 728, 828, 841, 908, 915, 955, 960, 987, 1036, 1062, 1070, 1105, 1152, 1196, 1249, 1299, 1317, 1328, 1374, 1417, 1427, 1472, 1483, 1491, 1500, 1530, 1649, 1716, 1823, 3033, 3036, 3069, 3079, 3096, 3128, 3131, 3159, 3258, 3481, 3567
Zero-point energy: 107.7 kcal/mol
Entropy at 298.15 K (vibrations below 60 cm^-1 counted as 60): 399.4 J/(mol K)
Rotational constants (GHz): 2.084, 1.351, 0.923